Enthalpies of isomers (calculated, gas phase, 298.15 K, machine-learned potential, ±1.1 kJ/mol):

C12H20N6O4:

isomer: relative enthalpy (kJ/mol)
CCO/C=C\[C@@H]1C[C@@H]([C@@H](/C=N\O)c2nnno2)O[C@@H]1CNN: 14
CCO/C=C/[C@@H]1C[C@@H]([C@H](/C=N\O)c2nnno2)O[C@@H]1CNN: 13
CCO/C=C/[C@@H]1C[C@@H]([C@H](/C=N/O)c2nnno2)O[C@@H]1CNN: 7
CCO/C=C\[C@@H]1C[C@@H]([C@@H](/C=N/O)c2nnno2)O[C@H]1CNN: 0

C5H9BO4:

OB(O)C/C(O)=C\[C@@H]1CO1: 17
OB(O)C/C(O)=C/[C@@H]1CO1: 0